# Deprotonation enthalpies of C#CN1CCN(NC(C)=O)CC1 (computed, isolated molecules, 298.15 K, ±2 kJ/mol)

| ion formed | atom | deprotonation enthalpy (kJ/mol) |
| --- | --- | --- |
| C#CN1CCN([N-]C(C)=O)CC1 | N | 1468.1 |
| C#CN1CCN(NC([CH2-])=O)CC1 | C | 1545.5 |
| [C-]#CN1CCN(NC(C)=O)CC1 | C | 1562.3 |